# Computed reaction thermochemistry (gas phase, 298.15 K, from a machine-learned potential, ±2 kJ/mol)

| reaction | type | ΔH (kJ/mol) | ΔG (kJ/mol) |
| --- | --- | --- | --- |
| CC(C#N)CC(C)(C)C + C -> CC + CC(C)CC(C)C#N | exchange of groups with methane | 14.2 | 7.4 |
| CC(C#N)CC(F)(F)F + ClCl -> CC(C#N)C(Cl)C(F)(F)F + Cl | chlorination of a saturated carbon | -97.1 | -93.9 |
| CC(C#N)CC(N)=O + C -> CC#N + CCCC(N)=O | exchange of groups with methane | 12.8 | 5.5 |
| CC(C#N)CC1CC1 + [H][H] -> CCCCC(C)C#N | opening of the three-membered ring with hydrogen | -150.4 | -118.8 |
| CC(C#N)CN(C)C + ClCl -> CC(C#N)CN(C)CCl + Cl | chlorination of a saturated carbon | -141.4 | -139.7 |
| CC(C#N)CS + C -> C#N + CC(C)CS | exchange of groups with methane | 37.7 | 36.4 |
| CC(C)C + ClCl -> CC(C)CCl + Cl | chlorination of a saturated carbon | -120.9 | -122.1 |
| CC(C)C(=O)N=[N+]=[N-] + ClCl -> CC(C)(Cl)C(=O)N=[N+]=[N-] + Cl | chlorination of a saturated carbon | -119.5 | -115.4 |